Conformers, computed (gas phase, atoms numbered as in the SMILES, hydrogens last, ±0.4 kJ/mol)

C=C/C=C/C(=O)CC(=O)OC:

| conformer | shape | ΔE (kJ/mol) |
| --- | --- | --- |
| 1 | C1-C2-C3-C4 179°; C3-C4-C5-O6 -175°; C4-C5-C7-C8 62°; C5-C7-C8-O9 -121°; C7-C8-O10-C11 -179° | 0.00 |
| 2 | C1-C2-C3-C4 180°; C3-C4-C5-O6 0°; C4-C5-C7-C8 56°; C5-C7-C8-O9 -84°; C7-C8-O10-C11 -177° | 2.24 |
| 3 | C1-C2-C3-C4 -180°; C3-C4-C5-O6 -179°; C4-C5-C7-C8 180°; C5-C7-C8-O9 97°; C7-C8-O10-C11 174° | 2.55 |
| 4 | C1-C2-C3-C4 -179°; C3-C4-C5-O6 6°; C4-C5-C7-C8 -66°; C5-C7-C8-O9 13°; C7-C8-O10-C11 -180° | 4.52 |
| 5 | C1-C2-C3-C4 180°; C3-C4-C5-O6 179°; C4-C5-C7-C8 78°; C5-C7-C8-O9 -8°; C7-C8-O10-C11 -179° | 4.97 |

C=C/C=C\C(=O)CC=C:

| conformer | shape | ΔE (kJ/mol) |
| --- | --- | --- |
| 1 | C1-C2-C3-C4 -179°; C3-C4-C5-O6 5°; C4-C5-C7-C8 -72°; C5-C7-C8-C9 116° | 0.00 |
| 2 | C1-C2-C3-C4 -180°; C3-C4-C5-O6 6°; C4-C5-C7-C8 173°; C5-C7-C8-C9 -130° | 0.22 |
| 3 | C1-C2-C3-C4 -180°; C3-C4-C5-O6 -3°; C4-C5-C7-C8 175°; C5-C7-C8-C9 -130° | 0.23 |
| 4 | C1-C2-C3-C4 -179°; C3-C4-C5-O6 6°; C4-C5-C7-C8 -73°; C5-C7-C8-C9 -14° | 3.26 |

C=C/C=C\C(=O)CN(C)C:

| conformer | shape | ΔE (kJ/mol) |
| --- | --- | --- |
| 1 | C1-C2-C3-C4 -180°; C3-C4-C5-O6 -3°; C4-C5-C7-N8 -42°; C5-C7-N8-C9 -68° | 0.00 |
| 2 | C1-C2-C3-C4 -180°; C3-C4-C5-O6 -4°; C4-C5-C7-N8 179°; C5-C7-N8-C9 -168° | 6.02 |
| 3 | C1-C2-C3-C4 -175°; C3-C4-C5-O6 169°; C4-C5-C7-N8 -60°; C5-C7-N8-C9 -62° | 11.00 |
| 4 | C1-C2-C3-C4 180°; C3-C4-C5-O6 2°; C4-C5-C7-N8 91°; C5-C7-N8-C9 -65° | 11.52 |